Effects of one substituent (calculated, isolated molecules, 298.15 K, machine-learned potential, ±0.02 eV)

Bond dissociation enthalpy:

substituent: molecule, product, bond dissociation enthalpy (eV)
- amino: CC(=O)c1cccnc1N, CC(=O)c1cc[c]nc1N + [H], 4.627
- acetyl: CC(=O)c1cccnc1C(C)=O, CC(=O)c1cc[c]nc1C(C)=O + [H], 4.681
- trifluoromethyl: CC(=O)c1cccnc1C(F)(F)F, CC(=O)c1cc[c]nc1C(F)(F)F + [H], 4.703
- bromo: CC(=O)c1cccnc1Br, CC(=O)c1cc[c]nc1Br + [H], 4.705
- methylsulfonyl: CC(=O)c1cccnc1S(C)(=O)=O, CC(=O)c1cc[c]nc1S(C)(=O)=O + [H], 4.723

Deprotonation enthalpy:

substituent: molecule, product, deprotonation enthalpy (eV)
- methylsulfonyl: CS(=O)(=O)CC(CN)S(C)(=O)=O, CS(=O)(=O)[CH-]C(CN)S(C)(=O)=O, 15.167
- methylthio: CSC(CN)CS(C)(=O)=O, CSC([CH-]S(C)(=O)=O)CN, 15.514
- aminomethyl: CS(=O)(=O)CC(CN)CN, CS(=O)(=O)[CH-]C(CN)CN, 15.591
- isopropenyl: C=C(C)C(CN)CS(C)(=O)=O, C=C(C)C([CH-]S(C)(=O)=O)CN, 15.771
- vinyl: C=CC(CN)CS(C)(=O)=O, C=CC([CH-]S(C)(=O)=O)CN, 15.816

- methylsulfonyl: COC(=O)N1CC(S(C)(=O)=O)CC1=O, COC(=O)N1CC(S(C)(=O)=O)[CH-]C1=O, 14.879
- carbamoyl: COC(=O)N1CC(C(N)=O)CC1=O, COC(=O)N1CC(C(N)=O)[CH-]C1=O, 15.248
- acetyl: COC(=O)N1CC(C(C)=O)CC1=O, COC(=O)N1CC(C(C)=O)[CH-]C1=O, 15.313
- isopropyl: COC(=O)N1CC(C(C)C)CC1=O, COC(=O)N1CC(C(C)C)[CH-]C1=O, 15.705
- methyl: COC(=O)N1CC(C)CC1=O, COC(=O)N1CC(C)[CH-]C1=O, 15.737